**Vibrations, calculated (isolated molecules, harmonic)**

CC/C=C(/O)C[S@](C)=O, C6H12O2S:

Frequencies (harmonic, cm-1): 37, 49, 108, 153, 195, 206, 238, 262, 298, 336, 389, 414, 466, 513, 575, 673, 690, 729, 774, 842, 867, 885, 942, 958, 991, 1046, 1066, 1094, 1138, 1180, 1250, 1258, 1308, 1326, 1339, 1360, 1412, 1439, 1452, 1465, 1476, 1497, 1504, 1515, 1748, 3034, 3036, 3042, 3059, 3077, 3112, 3117, 3138, 3148, 3157, 3162, 3549
Zero-point energy: 4.779 eV
Entropy at 298.15 K (vibrations below 60 cm^-1 counted as 60): 428.1 J/(mol K)
Rotational constants (GHz): 2.242, 0.860, 0.726

CC/C=C(\O)C[S@](C)=O, C6H12O2S:

Frequencies (harmonic, cm-1): 30, 58, 68, 160, 175, 203, 238, 283, 289, 320, 361, 425, 436, 554, 648, 679, 699, 722, 779, 818, 870, 900, 936, 958, 991, 1053, 1066, 1094, 1126, 1176, 1222, 1269, 1302, 1338, 1342, 1404, 1412, 1437, 1450, 1452, 1467, 1495, 1506, 1512, 1752, 3033, 3036, 3045, 3053, 3096, 3115, 3117, 3126, 3150, 3163, 3168, 3531
Zero-point energy: 4.780 eV
Entropy at 298.15 K (vibrations below 60 cm^-1 counted as 60): 432.5 J/(mol K)
Rotational constants (GHz): 2.611, 0.738, 0.688

CCCOC(=N)CSC, C6H13NOS:

Frequencies (harmonic, cm-1): 31, 60, 89, 108, 133, 172, 177, 216, 259, 298, 320, 380, 474, 548, 664, 728, 768, 804, 871, 901, 916, 929, 933, 983, 986, 1018, 1086, 1134, 1138, 1183, 1201, 1258, 1278, 1312, 1360, 1371, 1393, 1418, 1434, 1453, 1477, 1488, 1494, 1504, 1517, 1519, 1711, 3041, 3044, 3045, 3055, 3061, 3085, 3106, 3113, 3116, 3129, 3135, 3150, 3471
Zero-point energy: 5.148 eV
Entropy at 298.15 K (vibrations below 60 cm^-1 counted as 60): 443.4 J/(mol K)
Rotational constants (GHz): 3.107, 0.562, 0.536

C[C@H](N)CCC(=O)O, C5H11NO2:

Frequencies (harmonic, cm-1): 73, 131, 166, 210, 258, 261, 343, 382, 448, 459, 506, 596, 750, 792, 829, 888, 920, 942, 957, 1001, 1038, 1054, 1125, 1153, 1199, 1219, 1299, 1304, 1353, 1376, 1405, 1416, 1430, 1466, 1489, 1498, 1502, 1506, 1654, 1830, 3026, 3029, 3050, 3065, 3089, 3108, 3115, 3135, 3402, 3481, 3566
Zero-point energy: 4.544 eV
Entropy at 298.15 K (vibrations below 60 cm^-1 counted as 60): 377.9 J/(mol K)
Rotational constants (GHz): 3.731, 1.247, 1.106

O=C(N[C@H]1CCCC[C@@H]2CCCC[C@H]2C1)C1CCCCCC1, C20H35NO:

Frequencies (harmonic, cm-1): 10, 20, 31, 48, 63, 86, 106, 127, 154, 171, 194, 200, 213, 242, 257, 264, 278, 314, 317, 333, 342, 373, 385, 396, 397, 427, 447, 450, 454, 478, 493, 530, 537, 576, 592, 713, 735, 748, 758, 792, 811, 822, 831, 843, 851, 864, 868, 886, 897, 903, 908, 930, 934, 962, 977, 992, 1001, 1006, 1022, 1031, 1046, 1052, 1059, 1071, 1079, 1086, 1102, 1117, 1126, 1136, 1136, 1146, 1151, 1157, 1173, 1192, 1202, 1216, 1220, 1228, 1238, 1252, 1266, 1268, 1279, 1280, 1294, 1300, 1306, 1312, 1313, 1328, 1333, 1342, 1346, 1363, 1369, 1375, 1375, 1378, 1380, 1382, 1382, 1388, 1394, 1394, 1396, 1399, 1399, 1402, 1406, 1417, 1423, 1486, 1487, 1488, 1489, 1490, 1491, 1492, 1493, 1494, 1496, 1502, 1502, 1506, 1513, 1517, 1537, 1734, 2978, 3004, 3006, 3008, 3008, 3012, 3013, 3015, 3016, 3019, 3019, 3021, 3022, 3026, 3032, 3038, 3044, 3045, 3058, 3061, 3062, 3063, 3063, 3064, 3065, 3068, 3070, 3071, 3072, 3077, 3079, 3083, 3089, 3091, 3629
Zero-point energy: 14.405 eV
Entropy at 298.15 K (vibrations below 60 cm^-1 counted as 60): 629.2 J/(mol K)
Rotational constants (GHz): 0.596, 0.113, 0.108

O=C(N[C@H]1CCCC[C@@H]2CCCC[C@@H]2C1)C1CCCCCC1, C20H35NO:

Frequencies (harmonic, cm-1): 15, 21, 34, 50, 73, 116, 129, 139, 157, 162, 180, 188, 214, 240, 245, 276, 292, 298, 316, 329, 339, 355, 376, 400, 409, 417, 430, 462, 480, 490, 510, 520, 538, 600, 645, 731, 742, 750, 764, 783, 797, 806, 831, 850, 852, 868, 871, 884, 892, 895, 909, 935, 940, 971, 975, 976, 1007, 1016, 1033, 1034, 1038, 1045, 1055, 1072, 1076, 1081, 1097, 1104, 1115, 1129, 1138, 1153, 1155, 1160, 1172, 1186, 1197, 1213, 1225, 1234, 1238, 1244, 1258, 1267, 1276, 1289, 1293, 1296, 1305, 1316, 1320, 1328, 1330, 1340, 1351, 1360, 1367, 1373, 1376, 1379, 1386, 1388, 1388, 1389, 1391, 1396, 1396, 1404, 1405, 1407, 1418, 1420, 1426, 1481, 1484, 1486, 1490, 1490, 1491, 1493, 1495, 1498, 1498, 1507, 1509, 1509, 1515, 1515, 1536, 1733, 2986, 3006, 3007, 3007, 3009, 3011, 3016, 3018, 3018, 3022, 3024, 3025, 3025, 3029, 3030, 3038, 3048, 3051, 3051, 3056, 3057, 3059, 3060, 3064, 3066, 3069, 3072, 3073, 3073, 3076, 3077, 3078, 3081, 3094, 3636
Zero-point energy: 14.417 eV
Entropy at 298.15 K (vibrations below 60 cm^-1 counted as 60): 623.6 J/(mol K)
Rotational constants (GHz): 0.450, 0.145, 0.124